## Computed enthalpies of homolysis (isolated molecules, 298.15 K, ±0.02 eV)

### NCC=NCC=O

bond: radicals formed; enthalpy of homolysis (eV)
C-N: [N]=CCN + [CH2]C=O; 2.914
C-C: [CH2]N=CCN + [CH]=O (formyl radical); 3.086
C-N: [NH2] (amino radical) + [CH2]C=NCC=O; 3.245
C-H: N[CH]C=NCC=O + [H] (hydrogen atom); 3.303
C-H: NCC=N[CH]C=O + [H] (hydrogen atom); 3.502
C-C: [CH2]N + [CH]=NCC=O; 3.652
C-H: NCC=NC[C]=O + [H] (hydrogen atom); 3.892
C-H: NC[C]=NCC=O + [H] (hydrogen atom); 4.223
N-H: [NH]CC=NCC=O + [H] (hydrogen atom); 4.357

### O=C(CF)Nc1cccc(C(F)(F)F)c1

C-N: O=[C]CF + [NH]c1cccc(C(F)(F)F)c1; 3.807
C-C: O=[C]Nc1cccc(C(F)(F)F)c1 + [CH2]F; 3.868
C-H: O=C([CH]F)Nc1cccc(C(F)(F)F)c1 + [H] (hydrogen atom); 4.128
N-H: O=C(CF)[N]c1cccc(C(F)(F)F)c1 + [H] (hydrogen atom); 4.400
C-F: [CH2]C(=O)Nc1cccc(C(F)(F)F)c1 + [F] (fluorine atom); 4.685
C-C: O=C(CF)Nc1c[c]ccc1 + F[C](F)F; 4.778
C-H: O=C(CF)Nc1c[c]cc(C(F)(F)F)c1 + [H] (hydrogen atom); 4.914
C-H: O=C(CF)Nc1[c]ccc(C(F)(F)F)c1 + [H] (hydrogen atom); 4.935
C-N: [NH]C(=O)CF + FC(F)(F)c1c[c]ccc1; 4.971
C-H: O=C(CF)Nc1[c]c(C(F)(F)F)ccc1 + [H] (hydrogen atom); 4.977
C-H: O=C(CF)Nc1cc[c]c(C(F)(F)F)c1 + [H] (hydrogen atom); 4.984
C-F: O=C(CF)Nc1cccc([C](F)F)c1 + [F] (fluorine atom); 5.168

### CC(=O)Nc1cc(Br)n[nH]1

C-N: C[C]=O (acetyl radical) + [NH]c1cc(Br)n[nH]1; 3.505
C-Br: CC(=O)Nc1c[c]n[nH]1 + [Br] (bromine atom); 3.676
C-C: [CH3] (methyl radical) + O=[C]Nc1cc(Br)n[nH]1; 3.967
N-H: CC(=O)[N]c1cc(Br)n[nH]1 + [H] (hydrogen atom); 3.990
N-H: CC(=O)NC1=CC(Br)=N[N]1 + [H] (hydrogen atom); 4.177
C-H: [CH2]C(=O)Nc1cc(Br)n[nH]1 + [H] (hydrogen atom); 4.246
C-N: CC([NH])=O + Brc1c[c][nH]n1; 5.135
C-H: CC(=O)Nc1[c]c(Br)n[nH]1 + [H] (hydrogen atom); 5.292